Computed tautomeric equilibria (gas phase, 298.15 K, ±0.3 kcal/mol):

| tautomer A | tautomer B | ΔH (A to B) (kcal/mol) | ΔG (A to B) (kcal/mol) |
| --- | --- | --- | --- |
| OC(O)=CC(F)Cl | O=C(O)CC(F)Cl | -22.7 | -22.9 |